Bond lengths and angles (computed, isolated molecules, atoms numbered as in the SMILES, hydrogens last)

CC(C)[C@H](O)/C=C/C(=O)[N+](=O)[O-]:

bond: length (Å)
C1-C2: 1.524
C2-C3: 1.523
C2-C4: 1.535
C4-O5: 1.414
C4-C6: 1.495
C6=C7: 1.338
C7-C8: 1.461
C8=O9: 1.186
C8-N10: 1.565
N10=O11: 1.223
N10-O12: 1.211

angle: value (degrees)
C1-C2-C3: 111.1
C1-C2-C4: 111.7
C3-C2-C4: 110.1
C2-C4-O5: 108.1
C2-C4-C6: 111.1
O5-C4-C6: 112.8
C4-C6-C7: 124.6
C6-C7-C8: 118.4
C7-C8-O9: 130.0
C7-C8-N10: 113.6
O9-C8-N10: 116.4
C8-N10-O11: 116.9
C8-N10-O12: 116.3
O11-N10-O12: 126.7

CC(C)[C@H](O)/C=C/C(=O)[SiH3]:

bond: length (Å)
C1-C2: 1.523
C2-C3: 1.524
C2-C4: 1.525
C4-O5: 1.426
C4-C6: 1.496
C6=C7: 1.338
C7-C8: 1.476
C8=O9: 1.223
C8-Si10: 1.924

angle: value (degrees)
C1-C2-C3: 110.8
C1-C2-C4: 110.3
C3-C2-C4: 110.8
C2-C4-O5: 107.1
C2-C4-C6: 112.4
O5-C4-C6: 109.2
C4-C6-C7: 124.4
C6-C7-C8: 122.9
C7-C8-O9: 120.1
C7-C8-Si10: 122.0
O9-C8-Si10: 117.9

C[C@H](O)/C=C\C(=O)C#N:

bond: length (Å)
C1-C2: 1.511
C2-O3: 1.418
C2-C4: 1.512
C4=C5: 1.343
C5-C6: 1.465
C6=O7: 1.214
C6-C8: 1.478
C8#N9: 1.157

angle: value (degrees)
C1-C2-O3: 107.5
C1-C2-C4: 111.0
O3-C2-C4: 110.4
C2-C4-C5: 126.2
C4-C5-C6: 123.2
C5-C6-O7: 126.2
C5-C6-C8: 114.8
O7-C6-C8: 119.0
C6-C8-N9: 179.0

C[C@H](O)/C=C/C(=O)C(=O)O:

bond: length (Å)
C1-C2: 1.524
C2-O3: 1.415
C2-C4: 1.490
C4=C5: 1.337
C5-C6: 1.464
C6=O7: 1.219
C6-C8: 1.538
C8=O9: 1.198
C8-O10: 1.331

angle: value (degrees)
C1-C2-O3: 111.7
C1-C2-C4: 110.6
O3-C2-C4: 108.4
C2-C4-C5: 124.7
C4-C5-C6: 119.7
C5-C6-O7: 125.8
C5-C6-C8: 116.9
O7-C6-C8: 117.3
C6-C8-O9: 123.4
C6-C8-O10: 112.4
O9-C8-O10: 124.2

C[C@H](O)/C=C\C(=O)C(=O)O:

bond: length (Å)
C1-C2: 1.511
C2-O3: 1.419
C2-C4: 1.512
C4=C5: 1.344
C5-C6: 1.458
C6=O7: 1.223
C6-C8: 1.538
C8=O9: 1.198
C8-O10: 1.330

angle: value (degrees)
C1-C2-O3: 107.4
C1-C2-C4: 111.1
O3-C2-C4: 110.6
C2-C4-C5: 126.3
C4-C5-C6: 123.4
C5-C6-O7: 126.1
C5-C6-C8: 116.7
O7-C6-C8: 117.1
C6-C8-O9: 123.1
C6-C8-O10: 112.7
O9-C8-O10: 124.2